Geometry and vibrations of O=[N+]([O-])/C=N/CB(O)O, C2H5BN2O4 (computed, gas phase, Å, at the energy minimum)

14
C2H5BN2O4
C 1.354 0.197 -0.890
O -1.397 -1.267 1.344
C -0.574 0.887 0.210
O 2.949 -1.268 -0.023
H 1.158 0.712 -1.826
N 2.627 -0.563 -0.956
H -0.843 1.351 -0.743
N 0.692 0.174 0.167
H -3.607 -0.322 1.016
O 3.256 -0.398 -1.996
H -0.468 1.687 0.947
H -0.446 -1.413 1.367
B -1.705 -0.087 0.753
O -2.996 0.310 0.631

Harmonic vibrations (cm^-1): 40, 62, 75, 141, 216, 255, 313, 421, 454, 471, 582, 600, 667, 688, 760, 805, 885, 946, 982, 1025, 1060, 1076, 1214, 1252, 1311, 1376, 1399, 1464, 1471, 1621, 1732, 3021, 3075, 3149, 3813, 3856
Zero-point energy: 2.621 eV
Entropy at 298.15 K (vibrations below 60 cm^-1 counted as 60): 401.7 J/(mol K)
Rotational constants (GHz): 4.668, 0.677, 0.618